Conformers of c1cc(NC[C@H]2CC[C@@H]3CCC[C@@H]3C2)cnn1, computed (gas phase, atoms numbered as in the SMILES, hydrogens last, ±0.4 kJ/mol)

{"conformer": "1", "shape": "C2-C3-N4-C5 -17°; C3-N4-C5-C6 -68°; N4-C5-C6-C7 176°; C5 on C6 equatorial; C10 on C9 equatorial; C12 on C13 axial", "energy_above_the_lowest_kj_per_mol": 0.0}
{"conformer": "2", "shape": "C2-C3-N4-C5 14°; C3-N4-C5-C6 180°; N4-C5-C6-C7 65°; C5 on C6 equatorial; C10 on C9 equatorial; C12 on C13 axial", "energy_above_the_lowest_kj_per_mol": 2.1}
{"conformer": "3", "shape": "C2-C3-N4-C5 163°; C3-N4-C5-C6 -66°; N4-C5-C6-C7 176°; C5 on C6 equatorial; C10 on C9 equatorial; C12 on C13 axial", "energy_above_the_lowest_kj_per_mol": 2.2}